Heats of reaction, computed (isolated molecules, 298.15 K, from a machine-learned potential, ±0.03 eV)

| reaction | ΔH (eV) | ΔG (eV) |
| --- | --- | --- |
| C=Cc1ccc(S(C)(=O)=O)cc1 + [H][H] = CCc1ccc(S(C)(=O)=O)cc1 | -1.244 | -0.875 |
| C=Cc1ccc(S(C)(=O)=O)cc1 + O = CC(O)c1ccc(S(C)(=O)=O)cc1 | -0.430 | 0.060 |
| C=Cc1ccc(S(C)(=O)=O)cc1 + Cl = CC(Cl)c1ccc(S(C)(=O)=O)cc1 | -0.605 | -0.132 |
| C=Cc1ccc(S(C)(=O)=O)cc1 + ClCl = C=Cc1ccc(S(C)(=O)=O)cc1Cl + Cl | -1.207 | -1.171 |